Isomers, computed (isolated molecules, 298.15 K, ±1.2 kJ/mol)

C13H24NO3P:

{"isomer": "C[C@@H]1[C@@H](/C=N\\O)[C@H](O)CO[C@H]2CCC[C@]21P(C)C", "relative_enthalpy_kj_per_mol": 15}
{"isomer": "C[C@@H]1[C@H](/C=N/O)[C@H](O)CO[C@@H]2CCC[C@@]12P(C)C", "relative_enthalpy_kj_per_mol": 12}
{"isomer": "C[C@@H]1[C@@H](/C=N/O)[C@H](O)CO[C@H]2CCC[C@@]21P(C)C", "relative_enthalpy_kj_per_mol": 7}
{"isomer": "C[C@@H]1[C@@H](/C=N\\O)[C@@H](O)CO[C@@H]2CCC[C@]12P(C)C", "relative_enthalpy_kj_per_mol": 0}

C6H11N:

{"isomer": "C#CCNCCC", "relative_enthalpy_kj_per_mol": 205}
{"isomer": "C#CC[C@@H](C)CN", "relative_enthalpy_kj_per_mol": 170}
{"isomer": "C=CCNCC=C", "relative_enthalpy_kj_per_mol": 161}
{"isomer": "CC#C[C@@H](C)CN", "relative_enthalpy_kj_per_mol": 154}
{"isomer": "C/N=C/CC1CC1", "relative_enthalpy_kj_per_mol": 146}
{"isomer": "C=C(C)C/C=N/C", "relative_enthalpy_kj_per_mol": 106}
{"isomer": "C=C[C@@H]1CCNC1", "relative_enthalpy_kj_per_mol": 95}
{"isomer": "[C-]#[N+]CC(C)(C)C", "relative_enthalpy_kj_per_mol": 85}
{"isomer": "C=CN1CCCC1", "relative_enthalpy_kj_per_mol": 84}
{"isomer": "CCC[C@@H](C)C#N", "relative_enthalpy_kj_per_mol": 6}
{"isomer": "CC(C)CCC#N", "relative_enthalpy_kj_per_mol": 5}
{"isomer": "CC(C)[C@@H](C)C#N", "relative_enthalpy_kj_per_mol": 0}

C7H12BNO5:

{"isomer": "O=C(O)[C@@H]1CC[C@@H](/C(=N/O)B(O)O)C1", "relative_enthalpy_kj_per_mol": 4}
{"isomer": "O=C(O)[C@@H]1CC[C@H](/C(=N/O)B(O)O)C1", "relative_enthalpy_kj_per_mol": 4}
{"isomer": "O=C(O)[C@@H]1CC[C@H](/C(=N\\O)B(O)O)C1", "relative_enthalpy_kj_per_mol": 2}
{"isomer": "O=C(O)[C@@H]1CC[C@@H](/C(=N\\O)B(O)O)C1", "relative_enthalpy_kj_per_mol": 0}